Calculated bonds broken and formed (gas phase, 298.15 K, bond dissociation enthalpies in kJ/mol, ±2 kJ/mol)

C#CC1CCCOCC1 + N (ammonia) -> NC1CCCOCC1 + C#C (acetylene): ΔH 48.6 kJ/mol
  broken: C-C in C#CC1CCCOCC1 509.9, N-H in N (ammonia) 448.6
  formed: C-N in NC1CCCOCC1 352.7, C-H in C#C (acetylene) 557.2